Computed reaction energies (gas phase, 298.15 K, ±0.02 to 0.05 eV):

reaction: type, reaction enthalpy (eV), ΔG (eV)
CN(C)C(O)(C#N)Cc1ccc([N+](=O)[O-])cc1 + 3 [H][H] (hydrogen) → CN(C)C(O)(C#N)Cc1ccc(N)cc1 + 2 O (water): reduction of the nitro group with hydrogen, -4.786, -4.644
CN(C)C(O)(C#N)Cc1ccc([N+](=O)[O-])cc1 + ClCl (chlorine) → CN(C)C(O)(C#N)Cc1ccc([N+](=O)[O-])cc1Cl + Cl (hydrogen chloride): chlorination of the aromatic ring, -1.256, -1.208
CN(C)C(O)(C#N)Cc1ccc([N+](=O)[O-])cc1 → CN(C)C(C#N)=Cc1ccc([N+](=O)[O-])cc1 + O (water): loss of water, 0.216, -0.287
CN(C)C(O)(C#N)Cc1ccc([N+](=O)[O-])cc1 + O[N+](=O)[O-] (nitric acid) → CN(C)C(O)(C#N)Cc1ccc([N+](=O)[O-])c([N+](=O)[O-])c1 + O (water): nitration of the aromatic ring with nitric acid, -0.813, -0.730
CN(C)C(O)(C#N)Cc1ccc([N+](=O)[O-])cc1 + O (water) → CN(C)C(O)(Cc1ccc([N+](=O)[O-])cc1)C(N)=O: addition of water to the C≡N bond, -1.143, -0.598
CN(C)C(O)(C#N)Cc1ccc([N+](=O)[O-])cc1 + ClCl (chlorine) → CN(C)C(O)(C#N)C(Cl)c1ccc([N+](=O)[O-])cc1 + Cl (hydrogen chloride): chlorination of a saturated carbon, -1.158, -1.111
CN(C)C(O)(C#N)Cc1ccc([N+](=O)[O-])cc1 + C (methane) → CC#N (acetonitrile) + CN(C)C(O)Cc1ccc([N+](=O)[O-])cc1: exchange of groups with methane, -0.079, -0.145
CN(C)C(O)(C#N)Cc1ccc([N+](=O)[O-])cc1 + C (methane) → CN(C)C(C)(O)C#N + Cc1ccc([N+](=O)[O-])cc1: exchange of groups with methane, 0.051, -0.093
NCC(CC[N+](=O)[O-])C[N+](=O)[O-] + 3 [H][H] (hydrogen) → NCCC(CN)C[N+](=O)[O-] + 2 O (water): reduction of the nitro group with hydrogen, -4.408, -4.270
NCC(CC[N+](=O)[O-])C[N+](=O)[O-] + 3 [H][H] (hydrogen) → NCC(CN)CC[N+](=O)[O-] + 2 O (water): reduction of the nitro group with hydrogen, -4.414, -4.304
NCC(CC[N+](=O)[O-])C[N+](=O)[O-] + ClCl (chlorine) → NCC(CC(Cl)[N+](=O)[O-])C[N+](=O)[O-] + Cl (hydrogen chloride): chlorination of a saturated carbon, -1.063, -1.044
NCC(CC[N+](=O)[O-])C[N+](=O)[O-] + C (methane) → CCC[N+](=O)[O-] + NCCC[N+](=O)[O-]: exchange of groups with methane, 0.183, 0.049
NCC(CC[N+](=O)[O-])C[N+](=O)[O-] + ClCl (chlorine) → NCC(C[N+](=O)[O-])C(Cl)C[N+](=O)[O-] + Cl (hydrogen chloride): chlorination of a saturated carbon, -1.136, -1.087
NCC(CC[N+](=O)[O-])C[N+](=O)[O-] + C (methane) → CC[N+](=O)[O-] + NCCCC[N+](=O)[O-]: exchange of groups with methane, 0.211, 0.067
CC(C)(C)N1CCN(C2CC2)CC1 + ClCl (chlorine) → CC(C)(C)N1CCN(C2CC2)C(Cl)C1 + Cl (hydrogen chloride): chlorination of a saturated carbon, -1.329, -1.293
CC(C)(C)N1CCN(C2CC2)CC1 + [H][H] (hydrogen) → CC(C)N1CCN(C(C)(C)C)CC1: opening of the three-membered ring with hydrogen, -1.520, -1.177
CC(C)(C)N1CCN(C2CC2)CC1 + ClCl (chlorine) → CC(C)(C)N1CCN(C2(Cl)CC2)CC1 + Cl (hydrogen chloride): chlorination of a saturated carbon, -1.447, -1.409
CC(C)(C)N1CCN(C2CC2)CC1 + C (methane) → CC (ethane) + CC(C)N1CCN(C2CC2)CC1: exchange of groups with methane, 0.157, 0.092
CC(C)(C)N1CCN(C2CC2)CC1 + [H][H] (hydrogen) → CCCN1CCN(C(C)(C)C)CC1: opening of the three-membered ring with hydrogen, -1.484, -1.160
C1CC(C2CO2)O1 + O (water) → OCC(O)C1CCO1: opening of the epoxide with water, -1.029, -0.543
C1CC(C2CO2)O1 + ClCl (chlorine) → ClC1OC1C1CCO1 + Cl (hydrogen chloride): chlorination of a saturated carbon, -1.339, -1.328
C1CC(C2CO2)O1 + ClCl (chlorine) → ClC1COC1C1CO1 + Cl (hydrogen chloride): chlorination of a saturated carbon, -1.277, -1.260
O=Cc1cccc(S)c1NO + O[N+](=O)[O-] (nitric acid) → O=Cc1cc([N+](=O)[O-])cc(S)c1NO + O (water): nitration of the aromatic ring with nitric acid, -1.280, -1.222
O=Cc1cccc(S)c1NO + CO (methanol) → COC(O)c1cccc(S)c1NO: addition of methanol to the carbonyl group, -0.451, 0.105
O=Cc1cccc(S)c1NO + NO (hydroxylamine) → ON=Cc1cccc(S)c1NO + O (water): oxime formation, -0.433, -0.404
O=Cc1cccc(S)c1NO + O (water) → ONc1c(S)cccc1C(O)O: hydration of the carbonyl group, -0.184, 0.299
O=Cc1cccc(S)c1NO + ClCl (chlorine) → O=Cc1ccc(Cl)c(S)c1NO + Cl (hydrogen chloride): chlorination of the aromatic ring, -1.194, -1.176
O=Cc1cccc(S)c1NO + CN (methylamine) → CN=Cc1cccc(S)c1NO + O (water): imine formation with methylamine, -0.245, -0.188
O=Cc1cccc(S)c1NO + O[N+](=O)[O-] (nitric acid) → O=Cc1ccc([N+](=O)[O-])c(S)c1NO + O (water): nitration of the aromatic ring with nitric acid, -1.028, -0.972
O=Cc1cccc(S)c1NO + OO (hydrogen peroxide) → O=C(O)c1cccc(S)c1NO + O (water): oxidation of the C(=O)-H group with hydrogen peroxide, -3.701, -3.644
FC(F)(F)C1C=CCOO1 + Cl (hydrogen chloride) → FC(F)(F)C1CC(Cl)COO1: addition of hydrogen chloride to the C=C bond, -0.678, -0.204
FC(F)(F)C1C=CCOO1 + BrBr (bromine) → FC(F)(F)C1OOCC(Br)C1Br: addition of bromine to the C=C bond, -1.061, -0.546
FC(F)(F)C1C=CCOO1 + [H][H] (hydrogen) → FC(F)(F)C1CCCOO1: hydrogenation of the C=C bond, -1.316, -0.928
FC(F)(F)C1C=CCOO1 + O (water) → OC1CCOOC1C(F)(F)F: addition of water to the C=C bond, -0.461, 0.043
FC(F)(F)C1C=CCOO1 + C (methane) → CC1C=CCOO1 + FC(F)F (fluoroform): exchange of groups with methane, 0.119, 0.046
FC(F)(F)C1C=CCOO1 + Br (hydrogen bromide) → FC(F)(F)C1OOCCC1Br: addition of hydrogen bromide to the C=C bond, -0.655, -0.166
FC(F)(F)C1C=CCOO1 + ClCl (chlorine) → FC(F)(F)C1(Cl)C=CCOO1 + Cl (hydrogen chloride): chlorination of a saturated carbon, -1.184, -1.146
FC(F)(F)C1C=CCOO1 + ClCl (chlorine) → FC(F)(F)C1C=CC(Cl)OO1 + Cl (hydrogen chloride): chlorination of a saturated carbon, -1.270, -1.247
C#CC=C=Cc1ccc(F)cc1 + C=CC=C (1,3-butadiene) → C#CC1CC=CCC1=Cc1ccc(F)cc1: Diels-Alder reaction with 1,3-butadiene, -2.151, -1.489
C#CC=C=Cc1ccc(F)cc1 + Br (hydrogen bromide) → C#CCC(Br)=Cc1ccc(F)cc1: addition of hydrogen bromide to the C=C bond, -1.043, -0.557
C#CC=C=Cc1ccc(F)cc1 + O (water) → C#CCC(O)=Cc1ccc(F)cc1: addition of water to the C=C bond, -1.084, -0.576
C#CC=C=Cc1ccc(F)cc1 + Cl (hydrogen chloride) → C#CC(Cl)C=Cc1ccc(F)cc1: addition of hydrogen chloride to the C=C bond, -0.895, -0.424
C#CC=C=Cc1ccc(F)cc1 + C (methane) → C#CC (propyne) + C=C=Cc1ccc(F)cc1: exchange of groups with methane, 0.139, 0.085
C#CC=C=Cc1ccc(F)cc1 + O (water) → C#CC(O)C=Cc1ccc(F)cc1: addition of water to the C=C bond, -0.735, -0.245
C#CC=C=Cc1ccc(F)cc1 + BrBr (bromine) → C#CC=C(Br)C(Br)c1ccc(F)cc1: addition of bromine to the C=C bond, -1.557, -1.032
C#CC=C=Cc1ccc(F)cc1 + [H][H] (hydrogen) → C=CC=C=Cc1ccc(F)cc1: hydrogenation of the C#C bond to C=C, -1.898, -1.508
CCC1CN(OC)CCO1 + ClCl (chlorine) → CCC1CN(OC)C(Cl)CO1 + Cl (hydrogen chloride): chlorination of a saturated carbon, -1.361, -1.333
CCC1CN(OC)CCO1 + ClCl (chlorine) → CON1CCOC(C(C)Cl)C1 + Cl (hydrogen chloride): chlorination of a saturated carbon, -1.297, -1.261
CCC1CN(OC)CCO1 + C (methane) → CC (ethane) + CON1CCOC(C)C1: exchange of groups with methane, 0.114, 0.079
C=CNC(C=C)C=O + Br (hydrogen bromide) → C=CC(C=O)NC(C)Br: addition of hydrogen bromide to the C=C bond, -0.764, -0.324
C=CNC(C=C)C=O + [H][H] (hydrogen) → C=CNC(C=O)CC: hydrogenation of the C=C bond, -1.340, -0.975
C=CNC(C=C)C=O + CN (methylamine) → C=CNC(C=C)C=NC + O (water): imine formation with methylamine, -0.237, -0.193
C=CNC(C=C)C=O + ClCl (chlorine) → C=CNC(Cl)(C=C)C=O + Cl (hydrogen chloride): chlorination of a saturated carbon, -1.355, -1.345
C=CNC(C=C)C=O + O (water) → C=CNC(C=C)C(O)O: hydration of the carbonyl group, -0.366, 0.123
C=CNC(C=C)C=O + C (methane) → C=CCNC=C + CC=O (acetaldehyde): exchange of groups with methane, 0.210, 0.084
C=CNC(C=C)C=O + BrBr (bromine) → C=CNC(C=O)C(Br)CBr: addition of bromine to the C=C bond, -1.217, -0.719
C=CNC(C=C)C=O + O (water) → C=CC(C=O)NCCO: addition of water to the C=C bond, -0.129, 0.337
CC(C)(C)COC(=O)C(N)C=O + O (water) → CC(C)(C)COC(=O)C(N)C(O)O: hydration of the carbonyl group, -0.442, 0.075
CC(C)(C)COC(=O)C(N)C=O + OO (hydrogen peroxide) → CC(C)(C)COC(=O)C(N)C(=O)O + O (water): oxidation of the C(=O)-H group with hydrogen peroxide, -3.809, -3.721
CC(C)(C)COC(=O)C(N)C=O + C#N (hydrogen cyanide) → CC(C)(C)COC(=O)C(N)C(O)C#N: addition of hydrogen cyanide to the carbonyl group, -0.694, -0.190
CC(C)(C)COC(=O)C(N)C=O + C (methane) → C=O (formaldehyde) + CC(N)C(=O)OCC(C)(C)C: exchange of groups with methane, 0.384, 0.317
CC(C)(C)COC(=O)C(N)C=O + ClCl (chlorine) → CC(C)(C)COC(=O)C(N)(Cl)C=O + Cl (hydrogen chloride): chlorination of a saturated carbon, -1.321, -1.285
CC(C)(C)COC(=O)C(N)C=O + ClCl (chlorine) → CC(C)(C)C(Cl)OC(=O)C(N)C=O + Cl (hydrogen chloride): chlorination of a saturated carbon, -1.287, -1.249
CC(C)(C)COC(=O)C(N)C=O + C (methane) → CC (ethane) + CC(C)COC(=O)C(N)C=O: exchange of groups with methane, 0.236, 0.177
CC(C)(C)COC(=O)C(N)C=O + CO (methanol) → COC(O)C(N)C(=O)OCC(C)(C)C: addition of methanol to the carbonyl group, -0.637, -0.049
CC(=O)Oc1ccc2cccc(C(C)(C)C)c2c1 + O[N+](=O)[O-] (nitric acid) → CC(=O)Oc1ccc2c([N+](=O)[O-])ccc(C(C)(C)C)c2c1 + O (water): nitration of the aromatic ring with nitric acid, -1.165, -1.100
CC(=O)Oc1ccc2cccc(C(C)(C)C)c2c1 + O[N+](=O)[O-] (nitric acid) → CC(=O)Oc1ccc2cccc(C(C)(C)C)c2c1[N+](=O)[O-] + O (water): nitration of the aromatic ring with nitric acid, -0.598, -0.505
CC(=O)Oc1ccc2cccc(C(C)(C)C)c2c1 + ClCl (chlorine) → CC(=O)Oc1ccc2cccc(C(C)(C)C)c2c1Cl + Cl (hydrogen chloride): chlorination of the aromatic ring, -0.617, -0.579
CC(=O)Oc1ccc2cccc(C(C)(C)C)c2c1 + O (water) → CC(=O)O (acetic acid) + CC(C)(C)c1cccc2ccc(O)cc12: hydrolysis of the C(=O)-O bond, -0.075, -0.136
CC(=O)Oc1ccc2cccc(C(C)(C)C)c2c1 + C (methane) → CC (ethane) + CC(=O)Oc1ccc2cccc(C(C)C)c2c1: exchange of groups with methane, -0.003, -0.069
CC(=O)Oc1ccc2cccc(C(C)(C)C)c2c1 + ClCl (chlorine) → CC(C)(C)c1cccc2ccc(OC(=O)CCl)cc12 + Cl (hydrogen chloride): chlorination of a saturated carbon, -0.990, -0.943
CC(=O)Oc1ccc2cccc(C(C)(C)C)c2c1 + ClCl (chlorine) → CC(=O)Oc1cc(Cl)c2cccc(C(C)(C)C)c2c1 + Cl (hydrogen chloride): chlorination of the aromatic ring, -1.237, -1.208
CC(=O)Oc1ccc2cccc(C(C)(C)C)c2c1 + ClCl (chlorine) → CC(=O)Oc1ccc2cccc(C(C)(C)CCl)c2c1 + Cl (hydrogen chloride): chlorination of a saturated carbon, -1.234, -1.198
O=C(O)c1ccc(S)nn1 → Sc1cccnn1 + O=C=O (carbon dioxide): loss of carbon dioxide, -0.164, -0.641
O=C(O)c1ccc(S)nn1 + C (methane) → Cc1ccc(S)nn1 + O=CO (formic acid): exchange of groups with methane, 0.342, 0.211
O=C(O)c1ccc(S)nn1 + O[N+](=O)[O-] (nitric acid) → O=C(O)c1cc([N+](=O)[O-])c(S)nn1 + O (water): nitration of the aromatic ring with nitric acid, -0.954, -0.879
O=C(O)c1ccc(S)nn1 + CN (methylamine) → CNC(=O)c1ccc(S)nn1 + O (water): condensation of the acid with methylamine, -0.453, -0.442
O=C(O)c1ccc(S)nn1 + ClCl (chlorine) → O=C(O)c1cc(Cl)c(S)nn1 + Cl (hydrogen chloride): chlorination of the aromatic ring, -1.194, -1.166
O=C(O)c1ccc(S)nn1 + ClCl (chlorine) → O=C(O)c1nnc(S)cc1Cl + Cl (hydrogen chloride): chlorination of the aromatic ring, -1.002, -0.982
O=C(O)c1ccc(S)nn1 + O[N+](=O)[O-] (nitric acid) → O=C(O)c1nnc(S)cc1[N+](=O)[O-] + O (water): nitration of the aromatic ring with nitric acid, -0.732, -0.679
O=C(O)c1ccc(S)nn1 + CO (methanol) → COC(=O)c1ccc(S)nn1 + O (water): esterification with methanol, -0.088, -0.053